Enthalpies of isomers (calculated, isolated molecules, 298.15 K)

C9H14N2O2 (±0.01 eV)

isomer: ΔH relative to the lowest isomer listed (eV)
- C=C[C@@H](N/C=C\NC(C)=O)[C@@H]1CO1: 0.000
- C=C[C@@H](N/C=C/NC(C)=O)[C@H]1CO1: 0.140
- C=C[C@@H](N/C=C/NC(C)=O)[C@@H]1CO1: 0.161
- C=C[C@@H](N/C=C\NC(C)=O)[C@H]1CO1: 0.052

C7H16O3S (±0.02 eV)

- CC(C)(C)C[C@@H](O)S(C)(=O)=O: 0.275
- C[C@@H](OS(C)(=O)=O)C(C)(C)C: 0.000
- CC(C)(C)[C@@H](O)CS(C)(=O)=O: 0.191
- CS(=O)(=O)CCCCCCO: 0.550
- CCCCCCOS(C)(=O)=O: 0.320
- CC(C)[C@@H](O)[C@@H](O)C[S@](C)=O: 0.746
- CC(C)(C)COCS(C)(=O)=O: 0.754
- CC(C)(C)CCOS(C)(=O)=O: 0.187